Geometry, calculated (gas phase, Å, at the energy minimum)

FC(F)[C@H]1S[C@@]2(OC(F)(F)F)CNCC[C@H]2[C@@H]1NCc1conn1, C12H15F5N4O2S:

39
C12H15F5N4O2S
F 3.0800 2.8205 2.0192
H 3.0034 1.5646 -0.0306
H -3.2220 -1.2272 -2.2075
C -2.3710 -1.3773 -1.5449
H 1.4541 -0.5051 -1.3835
C -0.2883 -2.7870 -2.2346
N 2.5995 0.6390 -0.0959
C -1.5612 -0.3529 1.6113
H -1.0267 1.9624 0.2877
H 1.5559 -0.7206 1.0675
F -0.5662 -2.5054 1.6897
F 1.7626 2.1994 3.5957
H -0.3811 -0.9755 -0.0737
H -2.0717 0.6226 -1.4307
N 0.3042 -1.4981 -3.9194
H -1.8187 -1.9200 3.1156
C 0.6184 1.1618 1.3480
C -1.0719 -0.1603 0.1601
C -1.6745 -1.8005 2.0434
F 1.6158 4.1907 2.7809
H -2.6273 -2.1833 -0.8622
C 0.4850 1.4196 -1.1565
H 2.5422 0.3925 1.9811
S -0.3892 0.4933 2.7228
H -0.1530 1.2695 -2.0303
H -2.5464 0.0994 1.7142
C 1.8230 2.9227 2.4764
C 1.8812 0.3202 1.1200
C -1.1796 -1.7753 -2.3538
H -0.2038 -3.6170 -1.5563
N -0.7407 -1.0144 -3.4218
C 1.7316 0.5459 -1.2640
O 0.9120 2.5581 1.5618
H 0.7882 2.4683 -1.1614
H 2.3025 0.8195 -2.1494
F -2.7261 -2.3956 1.4119
N -2.1840 -0.1446 -0.7821
O 0.6459 -2.6675 -3.1787
C -0.3019 1.1576 0.1300

Rotational constants (GHz): 0.360, 0.163, 0.131

O=C1C[C@H](Cc2ccccc2)CCN1[N+](=O)[O-], C12H14N2O3:

31
C12H14N2O3
O -3.9228 -0.3125 1.7948
C -1.0518 -2.0600 0.6914
H 0.6221 -1.1962 -0.2952
C -0.4556 -1.0375 -0.2543
H -0.3678 0.5081 1.2140
H -2.6939 0.4940 -0.7516
H 4.0471 2.1291 1.1749
H -0.9078 -3.0698 0.3188
C -0.1617 1.4440 -0.7029
H -0.8515 -1.1914 -1.2620
C 2.0927 1.8497 0.3394
H -2.5835 1.4917 0.6994
C 2.0110 0.8341 -1.8316
N -3.1918 -2.8860 1.4743
H 5.2158 1.1361 -0.7688
H 1.5876 2.2896 1.1907
C 3.3996 0.7429 -1.8445
H -0.4848 2.4275 -0.3537
O -4.3895 -2.9125 1.3370
H 3.9022 0.3126 -2.6990
C -0.7751 0.3756 0.2056
H -0.5853 -1.9978 1.6761
H -0.5610 1.3167 -1.7126
C 4.1374 1.2048 -0.7612
C -3.0005 -0.5327 1.0577
N -2.5019 -1.8379 0.8040
O -2.4998 -3.6826 2.0831
C 1.3408 1.3856 -0.7412
H 1.4407 0.4753 -2.6792
C 3.4796 1.7610 0.3318
C -2.2903 0.5385 0.2648

Rotational constants (GHz): 1.252, 0.204, 0.192

CC[C@H]1CO[C@@H](C(=O)O)C1, C7H12O3:

22
C7H12O3
H -1.2505 -0.5728 -1.1791
H 1.4562 -0.2170 -0.2216
C 0.0764 1.6249 -1.5672
H 0.3950 -3.0802 0.0146
H 1.6111 -1.2177 1.2022
H -2.3579 -0.0742 0.0998
H -1.7403 2.0819 -0.5910
C -0.2701 0.6968 1.7271
H 0.6470 0.7382 2.3116
C -1.3239 -0.0337 -0.2388
O 1.2123 2.2534 -1.2438
H 0.3275 -2.0871 -1.4410
C -0.3868 -0.5477 0.8593
H -0.8551 -1.3589 1.4191
O -0.1737 1.2664 -2.6839
C 0.9704 -1.0187 0.3399
C -0.8911 1.4231 -0.4040
C 0.8858 -2.2688 -0.5239
H -1.1274 0.7988 2.3960
H 1.1714 2.3938 -0.2830
O -0.2560 1.8086 0.8174
H 1.8796 -2.6089 -0.8095

Rotational constants (GHz): 1.712, 1.187, 0.933

COCc1ccnc(-c2ccc(OC)cc2)n1, C13H14N2O2:

31
C13H14N2O2
C -0.5322 2.3684 -0.4140
H 0.6911 -5.6770 2.2555
C -0.8600 3.0761 -1.5664
C -0.9597 2.4013 -2.7806
H 0.9512 -1.6330 3.8990
H 0.4305 0.8351 3.9434
H 1.7223 -3.2790 0.8589
H -2.3696 4.6221 -3.2998
N 0.3048 -1.0490 0.6599
H -0.6414 4.9354 -3.5955
C 0.9068 -3.1713 1.5841
C -0.3006 0.9968 -0.4528
H -0.8167 0.5207 -3.7836
C -1.5181 4.3844 -3.9391
C -0.4053 0.3324 -1.6810
C 0.0483 0.2589 0.7777
H -1.0317 4.1392 -1.5021
H 0.0202 -3.6487 1.1501
O -1.2706 2.9918 -3.9629
C 0.4036 0.2708 3.0193
C -0.7314 1.0237 -2.8313
H -1.7436 4.6648 -4.9624
H -0.2268 -0.7317 -1.7165
H 1.7918 -5.5178 3.6421
C 0.6241 -1.7109 1.7714
C 0.6905 -1.0863 3.0080
H 2.4009 -5.2682 1.9910
C 1.5465 -5.1279 2.6592
H -0.4538 2.8842 0.5313
O 1.2446 -3.7595 2.8130
N 0.0843 0.9541 1.9240

Rotational constants (GHz): 1.489, 0.178, 0.160